**Geometry and vibrations (computed, isolated molecules, Å, at the energy minimum)**

C=C(CO/C=C\C1CCC1)N(C)C, C11H19NO:

32
C=C(CO/C=C\C1CCC1)N(C)C C11H19NO
H -0.150 -1.171 -2.662
C 0.787 -3.085 -1.052
O 0.795 -0.910 1.718
C 0.819 -0.695 -2.516
N 1.155 -0.694 -1.112
C 1.497 -1.913 0.993
H 0.753 0.335 -2.860
C 2.197 0.253 -0.761
H -1.337 2.925 2.538
H -2.836 2.145 1.993
H -2.487 -0.415 1.619
C -1.438 -0.164 1.510
H 2.270 0.353 0.318
H 1.561 -1.222 -3.129
H -0.852 -2.141 2.022
H 0.694 -3.972 -0.445
H -2.677 3.686 0.025
H 1.287 -2.901 1.409
H -0.016 1.359 1.108
H -0.911 3.705 0.187
H 3.176 -0.034 -1.165
C -1.094 1.210 1.067
H -2.598 1.241 -0.518
C 1.143 -1.924 -0.472
C -1.808 3.101 0.318
H 0.576 -3.176 -2.105
H -0.980 1.581 -1.167
C -0.556 -1.131 1.756
H 1.932 1.227 -1.169
H 2.552 -1.695 1.147
C -1.821 2.422 1.704
C -1.632 1.699 -0.303

Harmonic vibrations (cm^-1): 26, 36, 47, 79, 100, 117, 178, 188, 206, 245, 260, 272, 357, 363, 384, 436, 462, 526, 544, 584, 658, 701, 724, 761, 782, 795, 803, 818, 913, 934, 939, 942, 950, 960, 996, 1031, 1038, 1060, 1087, 1112, 1115, 1126, 1172, 1183, 1199, 1229, 1247, 1253, 1259, 1261, 1276, 1286, 1291, 1308, 1342, 1378, 1421, 1437, 1449, 1454, 1482, 1484, 1491, 1494, 1498, 1510, 1516, 1517, 1535, 1673, 1715, 2970, 2976, 3039, 3051, 3054, 3064, 3081, 3086, 3087, 3104, 3112, 3115, 3127, 3130, 3136, 3152, 3168, 3174, 3264
Zero-point energy: 747 kJ/mol
Entropy at 298.15 K (vibrations below 60 cm^-1 counted as 60): 497.9 J/(mol K)
Rotational constants (GHz): 1.182, 0.524, 0.436

COCC[C@H](CC=O)C(N)=O, C7H13NO3:

24
COCC[C@H](CC=O)C(N)=O C7H13NO3
H 0.184 -1.706 -3.494
C 0.343 0.020 0.974
O 2.552 0.069 1.942
H -1.382 -1.714 -2.652
H -1.962 0.513 3.578
O 0.061 -0.407 -1.948
C -1.594 0.243 2.572
H 0.375 -0.272 3.120
H 0.699 1.658 -0.421
H -0.846 1.739 0.404
C -0.567 -1.084 -3.015
C 1.861 -0.138 0.958
H 3.371 -0.601 -0.311
H 0.185 1.382 2.654
C -0.139 1.055 -0.068
H -0.082 -0.950 0.703
N 2.373 -0.534 -0.229
C -0.114 0.366 2.379
H 1.778 -0.631 -1.037
C -0.846 0.436 -1.252
H -1.212 1.213 -1.931
H -0.966 -0.375 -3.745
H -1.701 -0.152 -0.904
O -2.371 -0.130 1.723

Harmonic vibrations (cm^-1): 39, 54, 79, 93, 120, 161, 178, 224, 227, 252, 315, 326, 333, 389, 464, 512, 607, 653, 682, 719, 751, 822, 887, 925, 939, 1003, 1049, 1101, 1112, 1129, 1162, 1166, 1189, 1212, 1232, 1245, 1276, 1305, 1323, 1372, 1387, 1417, 1422, 1428, 1454, 1483, 1485, 1500, 1514, 1532, 1643, 1750, 1772, 2933, 2999, 3007, 3038, 3041, 3047, 3058, 3068, 3076, 3098, 3141, 3539, 3712
Zero-point energy: 533 kJ/mol
Entropy at 298.15 K (vibrations below 60 cm^-1 counted as 60): 465.1 J/(mol K)
Rotational constants (GHz): 1.183, 0.877, 0.551

COc1ccc(CC(=O)N(C)CO)cc1, C11H15NO3:

30
COc1ccc(CC(=O)N(C)CO)cc1 C11H15NO3
C -1.623 0.279 1.283
H -3.440 3.220 2.986
C 1.131 0.285 1.633
C 1.389 -1.798 0.210
H 0.240 0.997 -0.930
H 2.205 0.300 1.770
H -3.582 1.454 2.852
C 0.959 -2.065 -1.225
C 1.739 0.202 -1.853
C -0.833 -0.714 0.705
H 1.264 -2.749 0.724
H 1.483 -1.006 -4.235
H 2.369 0.535 -2.675
C 0.361 1.276 2.219
H 2.338 0.161 -0.946
H 2.444 -1.527 0.263
O 0.720 1.169 -1.747
H -0.157 -0.659 -3.659
N 1.252 -1.116 -2.168
H -1.308 -1.487 0.114
H -3.339 2.444 1.390
C 0.549 -0.726 0.864
O -1.694 2.294 2.646
H 0.811 2.060 2.811
H 0.448 -2.328 -3.644
H -2.691 0.258 1.131
C -3.095 2.343 2.449
C 0.721 -1.288 -3.510
O 0.362 -3.092 -1.502
C -1.023 1.280 2.044

Harmonic vibrations (cm^-1): 16, 32, 44, 61, 88, 109, 138, 166, 183, 226, 259, 296, 330, 360, 386, 416, 424, 446, 466, 508, 517, 538, 610, 652, 704, 720, 778, 798, 836, 841, 865, 951, 965, 981, 989, 1020, 1032, 1067, 1080, 1122, 1136, 1157, 1183, 1192, 1202, 1213, 1227, 1270, 1290, 1296, 1314, 1336, 1353, 1395, 1430, 1438, 1454, 1470, 1480, 1488, 1505, 1508, 1517, 1520, 1534, 1555, 1626, 1663, 1722, 3023, 3046, 3066, 3083, 3093, 3111, 3118, 3135, 3161, 3173, 3178, 3180, 3209, 3222, 3784
Zero-point energy: 658 kJ/mol
Entropy at 298.15 K (vibrations below 60 cm^-1 counted as 60): 518.5 J/(mol K)
Rotational constants (GHz): 1.174, 0.332, 0.321

CN(C)c1noc2c1C[C@H](/N=N/c1ncns1)CS2, C10H12N6OS2:

31
CN(C)c1noc2c1C[C@H](/N=N/c1ncns1)CS2 C10H12N6OS2
H 0.747 -1.035 -1.762
H -3.288 4.043 0.296
N 1.402 -2.817 -0.421
C 0.460 2.000 -1.733
H -0.768 -0.495 0.052
S 2.741 -3.553 1.912
C 2.302 -5.801 1.188
H -4.435 2.708 0.552
N 2.882 -5.171 2.185
C 2.367 0.284 -1.195
C 1.176 -0.611 -0.853
N 1.682 -1.680 0.006
H -1.838 2.789 2.067
C 0.114 0.140 -0.047
C -1.400 2.260 -0.638
C -0.241 1.420 -0.728
H -3.103 1.547 2.097
N 1.726 -5.091 0.177
C -2.197 1.870 1.590
H -1.445 1.097 1.713
S 1.959 1.513 -2.458
C 1.892 -3.826 0.441
N -2.499 2.074 0.180
H 0.506 0.310 0.959
H 2.735 0.782 -0.299
N -1.364 3.247 -1.506
C -3.572 3.035 -0.023
H -3.831 3.073 -1.077
H 3.174 -0.310 -1.622
H 2.281 -6.880 1.171
O -0.162 3.076 -2.224

Harmonic vibrations (cm^-1): 16, 31, 39, 69, 93, 100, 113, 148, 158, 193, 229, 244, 251, 279, 302, 312, 348, 353, 385, 419, 427, 465, 482, 536, 578, 613, 630, 658, 666, 698, 733, 739, 770, 788, 795, 873, 888, 914, 927, 930, 951, 1013, 1056, 1080, 1098, 1110, 1126, 1159, 1182, 1194, 1202, 1226, 1238, 1262, 1267, 1279, 1290, 1305, 1337, 1373, 1389, 1398, 1449, 1459, 1471, 1476, 1490, 1499, 1502, 1509, 1513, 1537, 1568, 1571, 1653, 2991, 3007, 3027, 3062, 3067, 3081, 3102, 3102, 3127, 3155, 3158, 3236
Zero-point energy: 607 kJ/mol
Entropy at 298.15 K (vibrations below 60 cm^-1 counted as 60): 565.5 J/(mol K)
Rotational constants (GHz): 0.617, 0.139, 0.120